Bonds broken and formed (calculated, gas phase, 298.15 K, bond dissociation enthalpies in kJ/mol, from a machine-learned potential, ±2 kJ/mol):

N#CCC(=O)NCO + C → CNC(=O)CC#N + CO
Broken: N-C in N#CCC(=O)NCO 422.1, C-H in C 438.0
Formed: N-C in CNC(=O)CC#N 411.9, C-H in CO 401.6
ΔH = 860.1 - 813.5 = 46.6 kJ/mol

CC(C)(N)CCl + OO → CC(N)(O)CCl + CO
Broken: C-C in CC(C)(N)CCl 334.5, O-O in OO 209.5
Formed: C-O in CC(N)(O)CCl 388.2, C-O in CO 384.1
ΔH = 544.0 - 772.3 = -228.3 kJ/mol

CN(C)C(C)(C)CN + Cl → CN(C)C(C)(C)C(N)Cl + [H][H]
Broken: C-H in CN(C)C(C)(C)CN 377.6, Cl-H in Cl 431.1
Formed: C-Cl in CN(C)C(C)(C)C(N)Cl 325.9, H-H in [H][H] 435.4
ΔH = 808.7 - 761.3 = 47.4 kJ/mol

CNC(=O)CC(=O)OC + ClCl → CNC(=O)C(Cl)C(=O)OC + Cl
Broken: C-H in CNC(=O)CC(=O)OC 387.5, Cl-Cl in ClCl 242.0
Formed: C-Cl in CNC(=O)C(Cl)C(=O)OC 292.8, H-Cl in Cl 431.1
ΔH = 629.5 - 723.9 = -94.4 kJ/mol